**Bond dissociation enthalpies of CC(C)(C)C(N)NC(=O)c1ccccc1, computed (gas phase, 298.15 K, machine-learned potential, ±0.03 eV)**

| bond | radicals formed | bond dissociation enthalpy (eV) |
| --- | --- | --- |
| C-H | CC(C)(C)C(N)NC(=O)c1cc[c]cc1 + [H] (hydrogen atom) | 4.894 |
| C-H | CC(C)(C)C(N)NC(=O)c1c[c]ccc1 + [H] (hydrogen atom) | 4.888 |
| C-H | CC(C)(C)C(N)NC(=O)c1[c]cccc1 + [H] (hydrogen atom) | 4.818 |
| N-H | CC(C)(C)C(N)[N]C(=O)c1ccccc1 + [H] (hydrogen atom) | 4.500 |
| C-H | [CH2]C(C)(C)C(N)NC(=O)c1ccccc1 + [H] (hydrogen atom) | 4.402 |
| C-C | CC(C)(C)C(N)N[C]=O + [c]1ccccc1 (phenyl radical) | 4.383 |
| N-H | CC(C)(C)C([NH])NC(=O)c1ccccc1 + [H] (hydrogen atom) | 4.378 |
| C-N | CC(C)(C)C([NH])N + O=[C]c1ccccc1 | 4.208 |
| C-H | CC(C)(C)[C](N)NC(=O)c1ccccc1 + [H] (hydrogen atom) | 3.979 |
| C-N | CC(C)(C)[CH]N + [NH]C(=O)c1ccccc1 | 3.976 |
| C-C | [CH3] (methyl radical) + C[C](C)C(N)NC(=O)c1ccccc1 | 3.799 |
| C-N | CC(C)(C)[CH]NC(=O)c1ccccc1 + [NH2] (amino radical) | 3.605 |
| C-C | C[C](C)C (tert-butyl radical) + N[CH]NC(=O)c1ccccc1 | 3.499 |